Electron affinities of radicals, calculated (gas phase, 298.15 K, ±2 kJ/mol)

radical: anion, electron affinity (kJ/mol)
[CH2]S(=O)CNC(=O)C(N)C(=O)O: [CH2-]S(=O)CNC(=O)C(N)C(=O)O, 244
CS(=O)[CH]NC(=O)C(N)C(=O)O: CS(=O)[CH-]NC(=O)C(N)C(=O)O, 205
CS(=O)C[N]C(=O)C(N)C(=O)O: CS(=O)C[N-]C(=O)C(N)C(=O)O, 391
CS(=O)CNC(=O)[C](N)C(=O)O: CS(=O)CNC(=O)[C-](N)C(=O)O, 236
CS(=O)CNC(=O)C(N)C([O])=O: CS(=O)CNC(=O)C(N)C(=O)[O-], 424
[CH2]S(=O)CNC(=O)C(N)c1ccco1: [CH2-]S(=O)CNC(=O)C(N)c1ccco1, 213
CS(=O)[CH]NC(=O)C(N)c1ccco1: CS(=O)[CH-]NC(=O)C(N)c1ccco1, 157
CS(=O)CNC(=O)[C](N)c1ccco1: CS(=O)CNC(=O)[C-](N)c1ccco1, 162
CS[C](N)C(=O)NCC(C)(C)C: CS[C-](N)C(=O)NCC(C)(C)C, 122
CSC(N)C(=O)[N]CC(C)(C)C: CSC(N)C(=O)[N-]CC(C)(C)C, 296
CS[C](N)C(=O)NCC(N)=O: CS[C-](N)C(=O)NCC(N)=O, 155
CSC([NH])C(=O)NCC(N)=O: CSC([NH-])C(=O)NCC(N)=O, 249
CSC(N)C(=O)[N]CC(N)=O: CSC(N)C(=O)[N-]CC(N)=O, 347
CSC(N)C(=O)N[CH]C(N)=O: CSC(N)C(=O)N[CH-]C(N)=O, 157
CSC(N)C(=O)NCC([NH])=O: CSC(N)C(=O)NCC([NH-])=O, 332
CS[C](N)C(=O)NCC=O: CS[C-](N)C(=O)NCC=O, 131
CSC(N)C(=O)[N]CC=O: CSC(N)C(=O)[N-]CC=O, 320
CSC(N)C(=O)N[CH]C=O: CSC(N)C(=O)N[CH-]C=O, 194
CS[C](N)C(=O)NCCN: CS[C-](N)C(=O)NCCN, 132
CSC(N)C(=O)[N]CCN: CSC(N)C(=O)[N-]CCN, 302